Calculated conformers of FC/N=C/Oc1ccccc1 (isolated molecules, atoms numbered as in the SMILES, hydrogens last, from a machine-learned potential, ±0.004 eV)

conformer: shape | energy above the lowest (eV)
1: F1-C2-N3-C4 0°; N3-C4-O5-C6 1°; C4-O5-C6-C7 -101° | 0.000
2: F1-C2-N3-C4 -2°; N3-C4-O5-C6 -168°; C4-O5-C6-C7 -140° | 0.051
3: F1-C2-N3-C4 118°; N3-C4-O5-C6 2°; C4-O5-C6-C7 -113° | 0.103
4: F1-C2-N3-C4 117°; N3-C4-O5-C6 2°; C4-O5-C6-C7 79° | 0.105
5: F1-C2-N3-C4 118°; N3-C4-O5-C6 166°; C4-O5-C6-C7 138° | 0.173